## Computed conformers of C#C[C@@]1(C)S[C@@](Cl)(CC[C@@H]2CCC[C@@H]2N)OC[C@@H]1Cl (isolated molecules, atoms numbered as in the SMILES, hydrogens last, machine-learned potential, ±0.1 kcal/mol)

conformer  shape                                                                                                                                                                              ΔE (kcal/mol)
1          S5-C6-C8-C9 66°; C6-C8-C9-C10 171°; C8-C9-C10-C11 178°; C13-C14-N15-H36 -56°; C2 on C3 equatorial; C4 on C3 axial; Cl7 on C6 axial; C8 on C6 equatorial; Cl19 on C18 equatorial    0.00
2          S5-C6-C8-C9 -57°; C6-C8-C9-C10 175°; C8-C9-C10-C11 180°; C13-C14-N15-H36 61°; C2 on C3 equatorial; C4 on C3 axial; Cl7 on C6 axial; C8 on C6 equatorial; Cl19 on C18 equatorial    0.18
3          S5-C6-C8-C9 54°; C6-C8-C9-C10 62°; C8-C9-C10-C11 175°; C13-C14-N15-H36 -53°; C2 on C3 equatorial; C4 on C3 axial; Cl7 on C6 axial; C8 on C6 equatorial; Cl19 on C18 equatorial     0.65
4          S5-C6-C8-C9 178°; C6-C8-C9-C10 -177°; C8-C9-C10-C11 -65°; C13-C14-N15-H36 -53°; C2 on C3 equatorial; C4 on C3 axial; Cl7 on C6 axial; C8 on C6 equatorial; Cl19 on C18 equatorial  0.90
5          S5-C6-C8-C9 79°; C6-C8-C9-C10 -74°; C8-C9-C10-C11 -58°; C13-C14-N15-H36 58°; C2 on C3 equatorial; C4 on C3 axial; Cl7 on C6 axial; C8 on C6 equatorial; Cl19 on C18 equatorial     1.38